**Electron affinities of radicals (computed, gas phase, 298.15 K, ±2 kJ/mol)**

| radical | anion | electron affinity (kJ/mol) |
| --- | --- | --- |
| [NH]C(O)(Cc1ccco1)C1CO1 | [NH-]C(O)(Cc1ccco1)C1CO1 | 170.0 |
| [NH]C(O)(Cc1ccccc1)C[N+](=O)[O-] | [NH-]C(O)(Cc1ccccc1)C[N+](=O)[O-] | 211.7 |
| NC([O])(Cc1ccco1)C1CO1 | NC([O-])(Cc1ccco1)C1CO1 | 244.9 |
| NC(O)(S)[CH]C=O | NC(O)(S)[CH-]C=O | 255.0 |
| NC(O)([S])CC=O | NC(O)([S-])CC=O | 279.3 |
| NC(O)([S])CC(F)(F)F | NC(O)([S-])CC(F)(F)F | 280.5 |
| NC([O])(Cc1ccccc1)C[N+](=O)[O-] | NC([O-])(Cc1ccccc1)C[N+](=O)[O-] | 296.9 |
| NC([O])(F)CCO | NC([O-])(F)CCO | 337.8 |